**Bond lengths and angles (computed, gas phase, atoms numbered as in the SMILES, hydrogens last)**

**OCCON[C@]1(S)CC[C@H]2CCC[C@H]21**

bond,length (Å)
O1-C2,1.415
C2-C3,1.513
C3-O4,1.427
O4-N5,1.435
N5-C6,1.465
C6-S7,1.828
C6-C8,1.530
C8-C9,1.531
C9-C10,1.540
C10-C11,1.540
C11-C12,1.526
C12-C13,1.525
C13-C14,1.533
C14-C6,1.534
C14-C10,1.564
O1-H15,0.965
C2-H16,1.090
C2-H17,1.095
C3-H18,1.090
C3-H19,1.093
N5-H20,1.017
S7-H21,1.338
C8-H22,1.091
C8-H23,1.091
C9-H24,1.090
C9-H25,1.088
C10-H26,1.089
C11-H27,1.089
C11-H28,1.094
C12-H29,1.089
C12-H30,1.093
C13-H31,1.088
C13-H32,1.093
C14-H33,1.088

angle,value (degrees)
O1-C2-C3,112.8
C2-C3-O4,114.0
C3-O4-N5,109.9
O4-N5-C6,109.7
N5-C6-S7,111.6
N5-C6-C8,106.0
N5-C6-C14,109.2
S7-C6-C8,109.6
S7-C6-C14,116.1
C8-C6-C14,103.6
C6-C8-C9,103.5
C8-C9-C10,104.7
C9-C10-C11,114.1
C9-C10-C14,106.3

**OCCON[C@]1(S)CC[C@H]2CCC[C@@H]21**

bond,length (Å)
O1-C2,1.414
C2-C3,1.512
C3-O4,1.426
O4-N5,1.440
N5-C6,1.457
C6-S7,1.834
C6-C8,1.561
C8-C9,1.548
C9-C10,1.518
C10-C11,1.519
C11-C12,1.559
C12-C13,1.559
C13-C14,1.521
C14-C6,1.531
C14-C10,1.519
O1-H15,0.967
C2-H16,1.091
C2-H17,1.096
C3-H18,1.090
C3-H19,1.094
N5-H20,1.019
S7-H21,1.338
C8-H22,1.086
C8-H23,1.088
C9-H24,1.088
C9-H25,1.092
C10-H26,1.097
C11-H27,1.092
C11-H28,1.088
C12-H29,1.088
C12-H30,1.089
C13-H31,1.089
C13-H32,1.091
C14-H33,1.097

angle,value (degrees)
O1-C2-C3,113.0
C2-C3-O4,113.7
C3-O4-N5,109.2
O4-N5-C6,107.5
N5-C6-S7,112.0
N5-C6-C8,110.3
N5-C6-C14,108.6
S7-C6-C8,114.0
S7-C6-C14,108.2
C8-C6-C14,103.3
C6-C8-C9,106.8
C8-C9-C10,102.0
C9-C10-C11,125.9
C9-C10-C14,102.0

**OCCON[C@]1(S)CC[C@@H]2CCC[C@H]21**

bond,length (Å)
O1-C2,1.416
C2-C3,1.510
C3-O4,1.427
O4-N5,1.437
N5-C6,1.455
C6-S7,1.834
C6-C8,1.561
C8-C9,1.550
C9-C10,1.519
C10-C11,1.519
C11-C12,1.556
C12-C13,1.559
C13-C14,1.518
C14-C6,1.527
C14-C10,1.518
O1-H15,0.961
C2-H16,1.089
C2-H17,1.093
C3-H18,1.091
C3-H19,1.090
N5-H20,1.017
S7-H21,1.339
C8-H22,1.090
C8-H23,1.090
C9-H24,1.092
C9-H25,1.088
C10-H26,1.097
C11-H27,1.088
C11-H28,1.092
C12-H29,1.089
C12-H30,1.089
C13-H31,1.089
C13-H32,1.090
C14-H33,1.098

angle,value (degrees)
O1-C2-C3,111.1
C2-C3-O4,110.9
C3-O4-N5,108.8
O4-N5-C6,107.8
N5-C6-S7,112.6
N5-C6-C8,108.4
N5-C6-C14,111.6
S7-C6-C8,107.1
S7-C6-C14,113.4
C8-C6-C14,103.1
C6-C8-C9,106.9
C8-C9-C10,102.6
C9-C10-C11,125.2
C9-C10-C14,102.2